Calculated positions (Å), relaxed molecules. Atoms in the order of the SMILES, hydrogens last

atom x y z
C1 1.975 -2.816 0.894
C2 1.674 -2.090 -0.181
O3 0.969 -0.922 -0.230
C4 0.331 -0.518 0.958
O5 1.241 -0.075 1.927
C6 -0.656 0.557 0.624
C7 -0.902 1.015 -0.601
C8 -1.884 2.118 -0.794
N9 -2.054 2.497 -2.089
O10 -2.483 2.646 0.123
H11 1.728 -2.519 1.900
H12 2.520 -3.735 0.746
H13 1.978 -2.379 -1.176
H14 -0.168 -1.379 1.405
H15 1.609 0.761 1.626
H16 -1.180 0.995 1.463
H17 -0.397 0.594 -1.461
H18 -1.583 2.034 -2.842
H19 -2.717 3.221 -2.291

Bonds of each atom but hydrogen, with their lengths:
C1: C2 1.332, H11 1.078, H12 1.079
C2: C1 1.332, O3 1.365, H13 1.080
O3: C2 1.365, C4 1.408
C4: O3 1.408, O5 1.401, C6 1.497, H14 1.091
O5: C4 1.401, H15 0.962
C6: C4 1.497, C7 1.331, H16 1.082
C7: C6 1.331, C8 1.489, H17 1.083
C8: C7 1.489, N9 1.360, O10 1.216
N9: C8 1.360, H18 1.002, H19 1.002
O10: C8 1.216

Double bonds: C1=C2, C6=C7, C8=O10

SMILES: C=CO[C@@H](O)/C=C/C(N)=O

---

atom x y z
C1 -1.770 -0.119 -1.217
P2 -0.786 -0.538 0.270
C3 -2.043 -0.219 1.569
C4 0.174 1.035 0.425
S5 1.424 1.273 -0.859
C6 2.692 0.065 -0.324
N7 2.497 -1.325 -0.644
H8 -2.312 0.819 -1.085
H9 -2.484 -0.916 -1.420
H10 -1.105 -0.026 -2.074
H11 -2.495 0.768 1.459
H12 -1.586 -0.294 2.555
H13 -2.826 -0.974 1.505
H14 0.658 1.072 1.403
H15 -0.501 1.892 0.354
H16 3.608 0.420 -0.791
H17 2.800 0.178 0.754
H18 2.417 -1.447 -1.644
H19 1.634 -1.664 -0.236

Bonds of each atom but hydrogen, with their lengths:
C1: P2 1.832, H8 1.091, H9 1.089, H10 1.089
P2: C1 1.832, C3 1.836, C4 1.849
C3: P2 1.836, H11 1.091, H12 1.089, H13 1.090
C4: P2 1.849, S5 1.808, H14 1.092, H15 1.093
S5: C4 1.808, C6 1.831
C6: S5 1.831, N7 1.440, H16 1.088, H17 1.089
N7: C6 1.440, H18 1.011, H19 1.013

SMILES: CP(C)CSCN